**Vibrations, calculated (isolated molecules, harmonic)**

N#Cc1cccc(/N=N/[C@H]2CCC[C@H]3CCC[C@@H]4CCN[C@]342)n1, C18H23N5:

Vibrational wavenumbers, cm⁻¹: 14, 34, 38, 88, 98, 130, 142, 148, 162, 185, 207, 239, 243, 285, 288, 314, 346, 354, 387, 391, 394, 423, 450, 470, 477, 484, 510, 524, 557, 577, 603, 637, 655, 674, 687, 724, 747, 779, 790, 832, 835, 845, 869, 877, 895, 918, 929, 932, 936, 941, 970, 978, 992, 1004, 1004, 1014, 1036, 1050, 1067, 1080, 1082, 1102, 1103, 1111, 1119, 1156, 1164, 1172, 1180, 1187, 1197, 1222, 1228, 1236, 1254, 1256, 1274, 1287, 1294, 1303, 1305, 1324, 1335, 1338, 1346, 1352, 1361, 1374, 1380, 1390, 1391, 1398, 1402, 1404, 1451, 1461, 1473, 1483, 1491, 1494, 1496, 1506, 1507, 1511, 1540, 1565, 1619, 1627, 2288, 2991, 3000, 3025, 3026, 3029, 3032, 3035, 3036, 3043, 3058, 3064, 3067, 3071, 3074, 3078, 3081, 3088, 3094, 3116, 3202, 3221, 3229, 3540
Zero-point energy: 247.3 kcal/mol
Entropy at 298.15 K (vibrations below 60 cm^-1 counted as 60): 584.2 J/(mol K)
Rotational constants (GHz): 0.589, 0.141, 0.129

CC(=O)N[N@]1C[C@@H]1CCl, C5H9ClN2O:

Vibrational wavenumbers, cm⁻¹: 63, 67, 74, 124, 158, 208, 308, 338, 391, 468, 531, 584, 622, 644, 739, 780, 818, 912, 942, 978, 999, 1056, 1075, 1093, 1119, 1144, 1175, 1248, 1272, 1290, 1303, 1403, 1426, 1477, 1480, 1494, 1503, 1515, 1767, 3055, 3108, 3133, 3154, 3161, 3171, 3186, 3253, 3591
Zero-point energy: 90.6 kcal/mol
Entropy at 298.15 K (vibrations below 60 cm^-1 counted as 60): 414.3 J/(mol K)
Rotational constants (GHz): 2.301, 0.846, 0.663

Cc1n[nH]c(CC(=O)[C@]23CCCC[C@@H]2CCCOC3)n1, C15H23N3O2:

Vibrational wavenumbers, cm⁻¹: 15, 38, 66, 87, 92, 102, 127, 151, 160, 183, 203, 237, 255, 265, 301, 319, 338, 345, 375, 399, 410, 420, 442, 468, 505, 510, 558, 593, 623, 654, 668, 715, 729, 742, 783, 806, 835, 847, 878, 886, 901, 920, 944, 963, 995, 1002, 1009, 1011, 1021, 1030, 1046, 1073, 1077, 1078, 1099, 1114, 1115, 1149, 1155, 1160, 1172, 1196, 1201, 1216, 1232, 1263, 1288, 1292, 1305, 1310, 1313, 1333, 1344, 1365, 1372, 1377, 1380, 1386, 1394, 1394, 1402, 1408, 1412, 1416, 1430, 1447, 1483, 1485, 1489, 1490, 1491, 1496, 1497, 1498, 1502, 1507, 1510, 1559, 1589, 1745, 2982, 2990, 2994, 3012, 3016, 3028, 3030, 3034, 3036, 3038, 3056, 3070, 3076, 3078, 3082, 3088, 3088, 3093, 3102, 3119, 3125, 3155, 3659
Zero-point energy: 235.8 kcal/mol
Entropy at 298.15 K (vibrations below 60 cm^-1 counted as 60): 571.9 J/(mol K)
Rotational constants (GHz): 0.573, 0.211, 0.187

Nc1ncccc1Cl, C5H5ClN2:

Vibrational wavenumbers, cm⁻¹: 147, 254, 264, 394, 417, 433, 482, 493, 567, 582, 698, 770, 792, 885, 957, 983, 1030, 1090, 1108, 1157, 1275, 1312, 1352, 1486, 1498, 1609, 1621, 1657, 3183, 3207, 3225, 3592, 3716
Zero-point energy: 60.4 kcal/mol
Entropy at 298.15 K (vibrations below 60 cm^-1 counted as 60): 341.8 J/(mol K)
Rotational constants (GHz): 3.039, 1.586, 1.043

COCCCc1ccc(N)cc1, C10H15NO:

Vibrational wavenumbers, cm⁻¹: 29, 42, 87, 98, 141, 183, 240, 257, 288, 309, 344, 404, 405, 417, 470, 516, 569, 651, 653, 726, 740, 807, 830, 836, 859, 899, 928, 953, 972, 1034, 1047, 1057, 1096, 1108, 1142, 1170, 1182, 1188, 1197, 1238, 1241, 1255, 1300, 1312, 1338, 1355, 1371, 1386, 1430, 1471, 1478, 1481, 1496, 1499, 1512, 1528, 1559, 1633, 1657, 1674, 2981, 2991, 3016, 3037, 3044, 3047, 3084, 3104, 3135, 3160, 3164, 3178, 3182, 3563, 3664
Zero-point energy: 147.9 kcal/mol
Entropy at 298.15 K (vibrations below 60 cm^-1 counted as 60): 456.9 J/(mol K)
Rotational constants (GHz): 1.680, 0.520, 0.438